# Conformers, calculated (gas phase, atoms numbered as in the SMILES, hydrogens last, machine-learned potential, ±0.4 kJ/mol)

## NCO/N=C/[C@]1(O)CSCO1

{"conformer": "1", "shape": "H12-N1-C2-O3 58°; N1-C2-O3-N4 70°; C2-O3-N4-C5 -176°; N4-C5-C6-O7 -3°; C5-C6-O7-H17 27°", "relative_energy_kj_per_mol": 0.0}
{"conformer": "2", "shape": "H12-N1-C2-O3 65°; N1-C2-O3-N4 -72°; C2-O3-N4-C5 176°; N4-C5-C6-O7 -4°; C5-C6-O7-H17 24°; hydrogen bond O7-H···N4 2.13 Å", "relative_energy_kj_per_mol": 0.8}
{"conformer": "3", "shape": "H12-N1-C2-O3 61°; N1-C2-O3-N4 178°; C2-O3-N4-C5 -180°; N4-C5-C6-O7 -2°; C5-C6-O7-H17 24°; hydrogen bond O7-H···N4 2.14 Å", "relative_energy_kj_per_mol": 5.2}

## NCO/N=C\c1ccccc1C=O

{"conformer": "1", "shape": "H14-N1-C2-O3 58°; N1-C2-O3-N4 72°; C2-O3-N4-C5 -174°; N4-C5-C6-C7 -129°; C10-C11-C12-O13 17°", "relative_energy_kj_per_mol": 0.0}
{"conformer": "2", "shape": "H14-N1-C2-O3 64°; N1-C2-O3-N4 -69°; C2-O3-N4-C5 178°; N4-C5-C6-C7 -127°; C10-C11-C12-O13 13°", "relative_energy_kj_per_mol": 1.5}

## NCO/N=C\c1nncs1

{"conformer": "1", "shape": "H11-N1-C2-O3 -64°; N1-C2-O3-N4 69°; C2-O3-N4-C5 -178°; N4-C5-C6-N7 -180°", "relative_energy_kj_per_mol": 0.0}
{"conformer": "2", "shape": "H11-N1-C2-O3 -62°; N1-C2-O3-N4 180°; C2-O3-N4-C5 -179°; N4-C5-C6-N7 180°", "relative_energy_kj_per_mol": 5.8}
{"conformer": "3", "shape": "H11-N1-C2-O3 -61°; N1-C2-O3-N4 130°; C2-O3-N4-C5 177°; N4-C5-C6-N7 180°", "relative_energy_kj_per_mol": 9.4}
{"conformer": "4", "shape": "H11-N1-C2-O3 107°; N1-C2-O3-N4 -73°; C2-O3-N4-C5 172°; N4-C5-C6-N7 -179°", "relative_energy_kj_per_mol": 15.4}

## NCON[C@]12CN[C@H](C(=O)O)[C@H](C(=O)O)[C@@]1(O)[C@H]2N

{"conformer": "1", "shape": "H20-N1-C2-O3 -55°; N1-C2-O3-N4 -69°; C2-O3-N4-C5 -137°; O3-N4-C5-C6 55°; N7-C8-C9-O10 177°; hydrogen bond O11-H···O3 2.30 Å; hydrogen bond O11-H···N7 1.96 Å; hydrogen bond O17-H···O14 1.97 Å", "relative_energy_kj_per_mol": 0.0}
{"conformer": "2", "shape": "H20-N1-C2-O3 -56°; N1-C2-O3-N4 -67°; C2-O3-N4-C5 -135°; O3-N4-C5-C6 57°; N7-C8-C9-O10 -73°; hydrogen bond N7-H···O3 2.28 Å; hydrogen bond O17-H···O10 1.95 Å", "relative_energy_kj_per_mol": 0.6}
{"conformer": "3", "shape": "H20-N1-C2-O3 60°; N1-C2-O3-N4 178°; C2-O3-N4-C5 -112°; O3-N4-C5-C6 81°; N7-C8-C9-O10 -99°; hydrogen bond O15-H···O17 1.77 Å; hydrogen bond O17-H···O10 1.98 Å", "relative_energy_kj_per_mol": 9.6}
{"conformer": "4", "shape": "H20-N1-C2-O3 -59°; N1-C2-O3-N4 -176°; C2-O3-N4-C5 128°; O3-N4-C5-C6 35°; N7-C8-C9-O10 1°; hydrogen bond N7-H···O10 2.16 Å", "relative_energy_kj_per_mol": 13.1}
{"conformer": "5", "shape": "H20-N1-C2-O3 62°; N1-C2-O3-N4 -65°; C2-O3-N4-C5 131°; O3-N4-C5-C6 -174°; N7-C8-C9-O10 -70°; hydrogen bond O17-H···O3 1.88 Å", "relative_energy_kj_per_mol": 15.3}

## NCON[C@]12CN[C@H](C(=O)O)[C@H](C(=O)O)[C@@]1(O)[C@@H]2N

{"conformer": "1", "shape": "H20-N1-C2-O3 134°; N1-C2-O3-N4 164°; C2-O3-N4-C5 -90°; O3-N4-C5-C6 108°; N7-C8-C9-O10 -157°; hydrogen bond N4-H···N19 2.23 Å; hydrogen bond N7-H···O14 2.16 Å; hydrogen bond O11-H···N7 1.96 Å; hydrogen bond O17-H···O3 1.78 Å", "relative_energy_kj_per_mol": 0.0}
{"conformer": "2", "shape": "H20-N1-C2-O3 -61°; N1-C2-O3-N4 -179°; C2-O3-N4-C5 137°; O3-N4-C5-C6 -87°; N7-C8-C9-O10 -158°; hydrogen bond N4-H···O17 2.24 Å; hydrogen bond O11-H···N7 1.96 Å; hydrogen bond O17-H···N19 2.00 Å", "relative_energy_kj_per_mol": 3.2}
{"conformer": "3", "shape": "H20-N1-C2-O3 -59°; N1-C2-O3-N4 92°; C2-O3-N4-C5 -91°; O3-N4-C5-C6 104°; N7-C8-C9-O10 23°; hydrogen bond N1-H···N7 2.22 Å; hydrogen bond N4-H···N19 2.19 Å; hydrogen bond O17-H···O3 1.81 Å", "relative_energy_kj_per_mol": 6.1}
{"conformer": "4", "shape": "H20-N1-C2-O3 64°; N1-C2-O3-N4 -68°; C2-O3-N4-C5 -118°; O3-N4-C5-C6 -42°; N7-C8-C9-O10 -150°; hydrogen bond O15-H···N7 1.74 Å; hydrogen bond O17-H···O14 2.00 Å", "relative_energy_kj_per_mol": 14.9}
{"conformer": "5", "shape": "H20-N1-C2-O3 59°; N1-C2-O3-N4 178°; C2-O3-N4-C5 -133°; O3-N4-C5-C6 57°; N7-C8-C9-O10 171°; hydrogen bond O11-H···O3 2.10 Å; hydrogen bond O11-H···N7 2.05 Å; hydrogen bond O17-H···O14 1.90 Å; hydrogen bond N19-H···O17 2.29 Å", "relative_energy_kj_per_mol": 17.0}

## NCOc1c(C(=O)c2nnco2)ncn1CN

{"conformer": "1", "shape": "H18-N1-C2-O3 60°; N1-C2-O3-C4 118°; C2-O3-C4-C5 -49°; C4-C5-C6-O7 7°; C5-C6-C8-N9 -130°; hydrogen bond N1-H···O7 2.14 Å", "relative_energy_kj_per_mol": 0.0}
{"conformer": "2", "shape": "H18-N1-C2-O3 71°; N1-C2-O3-C4 -106°; C2-O3-C4-C5 27°; C4-C5-C6-O7 4°; C5-C6-C8-N9 -130°; hydrogen bond N1-H···O7 2.09 Å", "relative_energy_kj_per_mol": 0.8}
{"conformer": "3", "shape": "H18-N1-C2-O3 -127°; N1-C2-O3-C4 70°; C2-O3-C4-C5 68°; C4-C5-C6-O7 -18°; C5-C6-C8-N9 -36°", "relative_energy_kj_per_mol": 5.8}
{"conformer": "4", "shape": "H18-N1-C2-O3 67°; N1-C2-O3-C4 161°; C2-O3-C4-C5 34°; C4-C5-C6-O7 11°; C5-C6-C8-N9 -137°", "relative_energy_kj_per_mol": 6.7}
{"conformer": "5", "shape": "H18-N1-C2-O3 -68°; N1-C2-O3-C4 118°; C2-O3-C4-C5 -51°; C4-C5-C6-O7 8°; C5-C6-C8-N9 -133°; hydrogen bond N1-H···O7 2.14 Å", "relative_energy_kj_per_mol": 9.2}